**Isomers (computed, gas phase, 298.15 K)**

**C7H13NO3 (±0.9 kJ/mol)**

isomer	enthalpy above the lowest of these (kJ/mol)
CCO[C@@]12C[C@H](NO)[C@@H]1[C@H]2O	14.3
CCO[C@@]12C[C@H](NO)[C@@H]1[C@@H]2O	0.0

**C11H13FS (±1 kJ/mol)**

isomer	enthalpy above the lowest of these (kJ/mol)
CS[C@@H]1CC[C@H]1c1ccc(F)cc1	0.0
CS[C@@H]1CC[C@@H]1c1ccc(F)cc1	3.7

**C7H9NO (±0.8 kJ/mol)**

isomer	enthalpy above the lowest of these (kJ/mol)
CO/C=C(/C#N)C1CC1	0.0
CO/C=C(\C#N)C1CC1	2.0

**C8H15O2P (±0.9 kJ/mol)**

isomer	enthalpy above the lowest of these (kJ/mol)
C=CO[C@@H](/C=C\P(C)C)OC	2.9
C=CO[C@@H](/C=C/P(C)C)OC	0.0

**C5H8BrNOS (±1.7 kJ/mol)**

isomer	enthalpy above the lowest of these (kJ/mol)
O/N=C(\Br)[C@@H]1CCCS1	166.3
Br[C@@]12CCO[C@@H]1NCS2	68.8
C[S@@](=O)C[C@@H](Br)CC#N	111.6
O/N=C/[C@@H]1C[C@H](Br)CS1	165.4
CSN1C[C@@H](Br)CC1=O	19.8
O=CN1CSCC[C@@H]1Br	0.0
C[S@@](=O)[C@@H](Br)CCC#N	110.7
O=C1C[C@@H](S)CCN1Br	71.0

**C13H23NO2 (±1.1 kJ/mol)**

isomer	enthalpy above the lowest of these (kJ/mol)
C=C[C@@]1(OCCO)CC[C@H]2C[C@@H](NC)C[C@@H]21	36.8
C=C[C@@]1(OCCO)CC[C@H]2C[C@@H](NC)C[C@H]21	0.0
C=C[C@@]1(OCCO)CC[C@@H]2C[C@@H](NC)C[C@@H]21	3.4
C=C[C@@]1(OCCO)CC[C@@H]2C[C@H](NC)C[C@H]21	37.0